Computed conformers (gas phase, atoms numbered as in the SMILES, hydrogens last, from a machine-learned potential, ±0.4 kJ/mol)

**O/N=C/[C@@]1(C(F)(F)F)CNC[C@H]([C@@H](O)c2ccccc2)C1**

conformer,shape,ΔE (kJ/mol)
1,H22-O1-N2-C3 -178°; N2-C3-C4-C5 -120°; C3-C4-C5-F6 62°; C11-C12-C13-O14 -65°; C12-C13-O14-H31 76°; C3 on C4 axial; C5 on C4 equatorial; C13 on C12 equatorial,0.0
2,H22-O1-N2-C3 178°; N2-C3-C4-C5 120°; C3-C4-C5-F6 171°; C11-C12-C13-O14 -63°; C12-C13-O14-H31 -178°,8.3
3,H22-O1-N2-C3 -180°; N2-C3-C4-C5 119°; C3-C4-C5-F6 -69°; C11-C12-C13-O14 167°; C12-C13-O14-H31 176°,13.0
4,H22-O1-N2-C3 179°; N2-C3-C4-C5 108°; C3-C4-C5-F6 -61°; C11-C12-C13-O14 62°; C12-C13-O14-H31 173°,13.2
5,H22-O1-N2-C3 -179°; N2-C3-C4-C5 -125°; C3-C4-C5-F6 -175°; C11-C12-C13-O14 175°; C12-C13-O14-H31 179°,13.3

**O/N=C/[C@@]1(C(F)(F)F)CNC[C@H]([C@H](O)c2ccccc2)C1**

conformer,shape,ΔE (kJ/mol)
1,H22-O1-N2-C3 -179°; N2-C3-C4-C5 -117°; C3-C4-C5-F6 63°; C11-C12-C13-O14 -179°; C12-C13-O14-H31 -173°; C3 on C4 axial; C5 on C4 equatorial; C13 on C12 equatorial,0.0
2,H22-O1-N2-C3 180°; N2-C3-C4-C5 112°; C3-C4-C5-F6 176°; C11-C12-C13-O14 63°; C12-C13-O14-H31 -179°; C3 on C4 axial; C5 on C4 equatorial; C13 on C12 equatorial,6.3
3,H22-O1-N2-C3 -178°; N2-C3-C4-C5 -118°; C3-C4-C5-F6 -57°; C11-C12-C13-O14 61°; C12-C13-O14-H31 57°; C3 on C4 axial; C5 on C4 equatorial; C13 on C12 equatorial,9.5
4,H22-O1-N2-C3 -178°; N2-C3-C4-C5 -118°; C3-C4-C5-F6 -57°; C11-C12-C13-O14 -60°; C12-C13-O14-H31 -65°; C3 on C4 axial; C5 on C4 equatorial; C13 on C12 equatorial,9.8

**O/N=C\[C@@]1(C(F)(F)F)CNC[C@@H]([C@H](O)c2ccccc2)C1**

conformer,shape,ΔE (kJ/mol)
1,H22-O1-N2-C3 180°; N2-C3-C4-C5 -180°; C3-C4-C5-F6 58°; C11-C12-C13-O14 -60°; C12-C13-O14-H31 -172°; C3 on C4 equatorial; C5 on C4 axial; C13 on C12 equatorial,0.0
2,H22-O1-N2-C3 -179°; N2-C3-C4-C5 -180°; C3-C4-C5-F6 -61°; C11-C12-C13-O14 59°; C12-C13-O14-H31 178°; C3 on C4 equatorial; C5 on C4 axial; C13 on C12 equatorial,3.7
3,H22-O1-N2-C3 -179°; N2-C3-C4-C5 180°; C3-C4-C5-F6 -61°; C11-C12-C13-O14 -173°; C12-C13-O14-H31 -179°; C3 on C4 equatorial; C5 on C4 axial; C13 on C12 equatorial,3.9
4,H22-O1-N2-C3 -179°; N2-C3-C4-C5 86°; C3-C4-C5-F6 53°; C11-C12-C13-O14 -59°; C12-C13-O14-H31 -171°; C3 on C4 equatorial; C5 on C4 axial; C13 on C12 equatorial,7.1

**C=CC/C=C(/C)CC=C**

conformer,shape,ΔE (kJ/mol)
1,C1-C2-C3-C4 -9°; C2-C3-C4-C5 103°; C4-C5-C7-C8 93°; C5-C7-C8-C9 -12°,0.0
2,C1-C2-C3-C4 9°; C2-C3-C4-C5 -102°; C4-C5-C7-C8 98°; C5-C7-C8-C9 113°,0.1
3,C1-C2-C3-C4 -10°; C2-C3-C4-C5 104°; C4-C5-C7-C8 99°; C5-C7-C8-C9 115°,0.7
4,C1-C2-C3-C4 -118°; C2-C3-C4-C5 -116°; C4-C5-C7-C8 99°; C5-C7-C8-C9 114°,1.6
5,C1-C2-C3-C4 117°; C2-C3-C4-C5 109°; C4-C5-C7-C8 99°; C5-C7-C8-C9 115°,1.6

**FC(F)[C@@H]1CCCCS1**

conformer,shape,ΔE (kJ/mol)
1,F1-C2-C4-C5 -56°; C2 on C4 axial,0.0
2,F1-C2-C4-C5 -59°; C2 on C4 equatorial,2.1
3,F1-C2-C4-C5 -167°; C2 on C4 axial,3.9
4,F1-C2-C4-C5 70°; C2 on C4 axial,6.4
5,F1-C2-C4-C5 63°; C2 on C4 equatorial,7.2

**C/N=C(\CN(C)C)B(O)O**

conformer,shape,ΔE (kJ/mol)
1,N2-C3-C4-N5 154°; C3-C4-N5-C6 -73°; N2-C3-B8-O9 180°; C3-B8-O9-H22 5°; C3-B8-O10-H23 0°; hydrogen bond O9-H···N5 1.91 Å; hydrogen bond O10-H···N2 2.19 Å,0.0
2,N2-C3-C4-N5 -64°; C3-C4-N5-C6 175°; N2-C3-B8-O9 179°; C3-B8-O9-H22 -180°; C3-B8-O10-H23 0°; hydrogen bond O10-H···N2 2.18 Å,10.6
3,N2-C3-C4-N5 71°; C3-C4-N5-C6 66°; N2-C3-B8-O9 -179°; C3-B8-O9-H22 180°; C3-B8-O10-H23 0°; hydrogen bond O10-H···N2 2.18 Å,11.7
4,N2-C3-C4-N5 -74°; C3-C4-N5-C6 -64°; N2-C3-B8-O9 -1°; C3-B8-O9-H22 0°; C3-B8-O10-H23 0°; hydrogen bond O9-H···N2 2.17 Å,24.9
5,N2-C3-C4-N5 -93°; C3-C4-N5-C6 -64°; N2-C3-B8-O9 5°; C3-B8-O9-H22 -1°; C3-B8-O10-H23 -2°; hydrogen bond O9-H···N2 2.13 Å,34.3